**Heats of reaction, computed (isolated molecules, 298.15 K, ±0.5 kcal/mol)**

reaction: type, reaction enthalpy (kcal/mol)
C=CCC(O)CF ⇌ C=CCC=CF + O (water): loss of water, 11.5
C=CCC(O)CF + C=CC=C (1,3-butadiene) ⇌ OC(CF)CC1CC=CCC1: Diels-Alder reaction with 1,3-butadiene, -38.7
C=CCC(O)CF + O (water) ⇌ OCCCC(O)CF: addition of water to the C=C bond, -10.0
C=CCC(O)CF ⇌ C=CCC(=O)CF + [H][H] (hydrogen): loss of hydrogen from the alcohol, 17.9
C=CCC(O)CF + Cl (hydrogen chloride) ⇌ OC(CF)CCCCl: addition of hydrogen chloride to the C=C bond, -15.5
C=CCC(O)CF + ClCl (chlorine) ⇌ C=CC(Cl)C(O)CF + Cl (hydrogen chloride): chlorination of a saturated carbon, -28.7
C=CCC(O)CF + BrBr (bromine) ⇌ OC(CF)CC(Br)CBr: addition of bromine to the C=C bond, -30.2
C=CCC(O)CF + [H][H] (hydrogen) ⇌ CCCC(O)CF: hydrogenation of the C=C bond, -30.3
C=CCC(O)CSC + C (methane) ⇌ C=CCC(C)O + CSC (dimethyl sulfide): exchange of groups with methane, 3.9
C=CCC(O)CSC + C=CC=C (1,3-butadiene) ⇌ CSCC(O)CC1CC=CCC1: Diels-Alder reaction with 1,3-butadiene, -39.7
C=CCC(O)CSC + [H][H] (hydrogen) ⇌ CCCC(O)CSC: hydrogenation of the C=C bond, -30.2
C=CCC(O)CSC + Cl (hydrogen chloride) ⇌ CSCC(O)CCCCl: addition of hydrogen chloride to the C=C bond, -15.5
C=CCC(O)CSC + Cl (hydrogen chloride) ⇌ CSCC(O)CC(C)Cl: addition of hydrogen chloride to the C=C bond, -17.1
C=CCC(O)CSC ⇌ C=CCC(=O)CSC + [H][H] (hydrogen): loss of hydrogen from the alcohol, 16.0
C=CCC(O)CSC + Br (hydrogen bromide) ⇌ CSCC(O)CC(C)Br: addition of hydrogen bromide to the C=C bond, -19.2
C=CCC(O)CSC + C (methane) ⇌ C=CC (propene) + CSCC(C)O: exchange of groups with methane, 2.3
C=CCCC(N)O + Br (hydrogen bromide) ⇌ CC(Br)CCC(N)O: addition of hydrogen bromide to the C=C bond, -20.0
C=CCCC(N)O + C (methane) ⇌ C=C (ethylene) + CCCC(N)O: exchange of groups with methane, 5.6
C=CCCC(N)O + Cl (hydrogen chloride) ⇌ CC(Cl)CCC(N)O: addition of hydrogen chloride to the C=C bond, -17.8
C=CCCC(N)O + [H][H] (hydrogen) ⇌ CCCCC(N)O: hydrogenation of the C=C bond, -29.4
C=CCCC(N)O + BrBr (bromine) ⇌ NC(O)CCC(Br)CBr: addition of bromine to the C=C bond, -29.8
C=CCCC(N)O + O (water) ⇌ NC(O)CCCCO: addition of water to the C=C bond, -7.7
C=CCCC(N)O ⇌ C=CCCC(N)=O + [H][H] (hydrogen): loss of hydrogen from the alcohol, 1.2
C=CCCC(N)O + C=CC=C (1,3-butadiene) ⇌ NC(O)CCC1CC=CCC1: Diels-Alder reaction with 1,3-butadiene, -38.7
C=CCCC(O)O + O (water) ⇌ OCCCCC(O)O: addition of water to the C=C bond, -7.5
C=CCCC(O)O + C (methane) ⇌ C=CCC (1-butene) + CC(O)O: exchange of groups with methane, 3.0
C=CCCC(O)O ⇌ C=CCCC(=O)O + [H][H] (hydrogen): loss of hydrogen from the alcohol, 1.9
C=CCCC(O)O + ClCl (chlorine) ⇌ C=CCC(Cl)C(O)O + Cl (hydrogen chloride): chlorination of a saturated carbon, -30.2
C=CCCC(O)O + Br (hydrogen bromide) ⇌ CC(Br)CCC(O)O: addition of hydrogen bromide to the C=C bond, -19.3
C=CCCC(O)O + C=CC=C (1,3-butadiene) ⇌ OC(O)CCC1CC=CCC1: Diels-Alder reaction with 1,3-butadiene, -38.8
C=CCCC(O)O + Cl (hydrogen chloride) ⇌ OC(O)CCCCCl: addition of hydrogen chloride to the C=C bond, -14.4
C=CCCC(O)O + ClCl (chlorine) ⇌ C=CC(Cl)CC(O)O + Cl (hydrogen chloride): chlorination of a saturated carbon, -30.2